Calculated reaction enthalpies from bond strengths (isolated molecules, 298.15 K, bond dissociation enthalpies in kJ/mol, from a machine-learned potential, ±3 kJ/mol)

COC(=O)c1cccc(NC(C)=O)n1 + Cl (hydrogen chloride) → COC(=O)Cl + CC(=O)Nc1ccccn1 (2-acetamidopyridine); broken C-C in COC(=O)c1cccc(NC(C)=O)n1 422, Cl-H in Cl (hydrogen chloride) 431; formed C-Cl in COC(=O)Cl 360, C-H in CC(=O)Nc1ccccn1 (2-acetamidopyridine) 452; ΔH 853 - 812 = 41 kJ/mol

CS(=O)CC(=O)C=C(O)CC(=O)O + OO (hydrogen peroxide) → CS(=O)CO + O=C(O)C=C(O)CC(=O)O; broken C-C in CS(=O)CC(=O)C=C(O)CC(=O)O 365, O-O in OO (hydrogen peroxide) 210; formed C-O in CS(=O)CO 402, C-O in O=C(O)C=C(O)CC(=O)O 470; ΔH 575 - 872 = -297 kJ/mol

CCCC(N)C[N+](=O)[O-] + Cl (hydrogen chloride) → O=[N+]([O-])CCl + CCCCN; broken C-C in CCCC(N)C[N+](=O)[O-] 353, Cl-H in Cl (hydrogen chloride) 431; formed C-Cl in O=[N+]([O-])CCl 323, C-H in CCCCN 385; ΔH 784 - 708 = 76 kJ/mol